# Reaction enthalpies from bond strengths (computed, gas phase, 298.15 K, bond dissociation enthalpies in kJ/mol, ±2 kJ/mol)

CC(C)C1CC(=O)N(C)C1 + hydrogen bromide, Br → bromomethane, CBr + CCC1CC(=O)N(C)C1
Broken: C-C in CC(C)C1CC(=O)N(C)C1 372.4, Br-H in hydrogen bromide, Br 364.7
Formed: C-Br in bromomethane, CBr 293.5, C-H in CCC1CC(=O)N(C)C1 415.0
ΔH = 737.1 - 708.5 = 28.6 kJ/mol